Computed acidities of CP(C)C1CC1(C)S (isolated molecules, 298.15 K, from a machine-learned potential, ±1.9 kJ/mol)

ion formed: atom; deprotonation enthalpy (kJ/mol)
CP(C)C1CC1(C)[S-]: S; 1455